**Computed vibrations (gas phase, harmonic)**

**C1CCC[C@@]23CCCCO[C@H]2CCC[C@H]3CC1, C16H28O**

Vibrational wavenumbers, cm⁻¹: 74, 100, 111, 145, 171, 193, 198, 224, 263, 293, 303, 318, 329, 336, 354, 379, 394, 402, 432, 463, 500, 503, 519, 553, 577, 650, 696, 738, 762, 796, 814, 830, 853, 856, 870, 899, 911, 920, 937, 958, 970, 973, 1000, 1011, 1026, 1037, 1056, 1076, 1086, 1095, 1107, 1118, 1127, 1138, 1148, 1154, 1180, 1183, 1204, 1211, 1216, 1236, 1242, 1248, 1274, 1290, 1301, 1308, 1316, 1322, 1329, 1340, 1350, 1356, 1369, 1373, 1378, 1381, 1384, 1387, 1394, 1397, 1402, 1407, 1408, 1412, 1424, 1443, 1479, 1483, 1488, 1491, 1494, 1496, 1501, 1505, 1508, 1511, 1514, 1516, 1524, 2954, 2984, 3003, 3013, 3016, 3016, 3022, 3028, 3035, 3035, 3039, 3040, 3047, 3049, 3051, 3054, 3057, 3064, 3072, 3072, 3080, 3083, 3091, 3092, 3092, 3098, 3102, 3120
Zero-point energy: 264.7 kcal/mol
Entropy at 298.15 K (vibrations below 60 cm^-1 counted as 60): 498.1 J/(mol K)
Rotational constants (GHz): 0.703, 0.386, 0.338

**C1CCC[C@@]23CCCS[C@@H]2CCN[C@@H]3CC1, C14H25NS**

Vibrational wavenumbers, cm⁻¹: 85, 111, 124, 152, 180, 208, 216, 229, 285, 296, 308, 331, 337, 355, 381, 404, 422, 443, 463, 478, 502, 530, 569, 622, 682, 708, 742, 749, 779, 820, 828, 848, 867, 889, 904, 916, 924, 938, 958, 972, 994, 1013, 1034, 1058, 1068, 1073, 1081, 1099, 1114, 1129, 1135, 1145, 1160, 1172, 1184, 1208, 1214, 1226, 1237, 1257, 1270, 1290, 1294, 1296, 1307, 1321, 1324, 1338, 1356, 1360, 1373, 1379, 1382, 1385, 1387, 1391, 1397, 1401, 1420, 1426, 1475, 1480, 1482, 1486, 1489, 1490, 1493, 1497, 1507, 1510, 1511, 1517, 2926, 2954, 3014, 3017, 3017, 3021, 3025, 3028, 3030, 3040, 3043, 3048, 3054, 3054, 3061, 3065, 3073, 3074, 3081, 3088, 3091, 3100, 3102, 3106, 3512
Zero-point energy: 237.0 kcal/mol
Entropy at 298.15 K (vibrations below 60 cm^-1 counted as 60): 484.2 J/(mol K)
Rotational constants (GHz): 0.774, 0.379, 0.330

**C1CCC[C@@]23CCCS[C@@H]2CCN[C@H]3CC1, C14H25NS**

Vibrational wavenumbers, cm⁻¹: 72, 105, 130, 166, 167, 196, 218, 255, 273, 287, 311, 330, 345, 359, 380, 406, 421, 450, 467, 489, 510, 520, 562, 626, 675, 706, 739, 755, 779, 813, 822, 842, 878, 885, 894, 912, 922, 941, 957, 965, 1002, 1020, 1027, 1047, 1054, 1073, 1079, 1092, 1109, 1124, 1127, 1140, 1157, 1174, 1177, 1193, 1214, 1226, 1242, 1254, 1270, 1281, 1292, 1298, 1300, 1314, 1324, 1334, 1348, 1351, 1377, 1379, 1381, 1386, 1387, 1390, 1398, 1400, 1410, 1419, 1475, 1479, 1483, 1487, 1489, 1490, 1491, 1499, 1509, 1512, 1516, 1526, 2949, 3014, 3015, 3019, 3022, 3027, 3029, 3036, 3040, 3045, 3045, 3050, 3055, 3056, 3064, 3065, 3072, 3073, 3079, 3092, 3098, 3102, 3107, 3110, 3523
Zero-point energy: 237.1 kcal/mol
Entropy at 298.15 K (vibrations below 60 cm^-1 counted as 60): 485.4 J/(mol K)
Rotational constants (GHz): 0.762, 0.396, 0.317